Conformers (computed, gas phase, atoms numbered as in the SMILES, hydrogens last, machine-learned potential, ±0.1 kcal/mol)

CS[C@@H](Cc1ncc2cnncc2n1)[C@@H](C)c1nnno1

| conformer | shape | ΔE (kcal/mol) |
| --- | --- | --- |
| 1 | C1-S2-C3-C4 -57°; S2-C3-C4-C5 -52°; C3-C4-C5-N6 111°; S2-C3-C15-C16 59°; C3-C15-C17-N18 118° | 0.00 |
| 2 | C1-S2-C3-C4 54°; S2-C3-C4-C5 57°; C3-C4-C5-N6 73°; S2-C3-C15-C16 64°; C3-C15-C17-N18 -32° | 0.04 |
| 3 | C1-S2-C3-C4 56°; S2-C3-C4-C5 58°; C3-C4-C5-N6 -105°; S2-C3-C15-C16 65°; C3-C15-C17-N18 -34° | 0.09 |
| 4 | C1-S2-C3-C4 -49°; S2-C3-C4-C5 -56°; C3-C4-C5-N6 115°; S2-C3-C15-C16 170°; C3-C15-C17-N18 -73° | 0.53 |
| 5 | C1-S2-C3-C4 153°; S2-C3-C4-C5 -179°; C3-C4-C5-N6 65°; S2-C3-C15-C16 -61°; C3-C15-C17-N18 -119° | 0.57 |

CC(C)(CO)CS

| conformer | shape | ΔE (kcal/mol) |
| --- | --- | --- |
| 1 | C1-C2-C4-O5 66°; C2-C4-O5-H16 -176°; C1-C2-C6-S7 -175°; C2-C6-S7-H19 79° | 0.00 |
| 2 | C1-C2-C4-O5 173°; C2-C4-O5-H16 72°; C1-C2-C6-S7 -64°; C2-C6-S7-H19 -78° | 0.26 |
| 3 | C1-C2-C4-O5 172°; C2-C4-O5-H16 -80°; C1-C2-C6-S7 -70°; C2-C6-S7-H19 -176° | 0.47 |
| 4 | C1-C2-C4-O5 -180°; C2-C4-O5-H16 -78°; C1-C2-C6-S7 -60°; C2-C6-S7-H19 -74° | 1.36 |
| 5 | C1-C2-C4-O5 -60°; C2-C4-O5-H16 -180°; C1-C2-C6-S7 62°; C2-C6-S7-H19 -74° | 1.68 |

C=Cc1ccc(C(N)=O)s1

| conformer | shape | ΔE (kcal/mol) |
| --- | --- | --- |
| 1 | C1-C2-C3-C4 -180°; C5-C6-C7-N8 7°; C6-C7-N8-H16 171° | 0.00 |
| 2 | C1-C2-C3-C4 179°; C5-C6-C7-N8 179°; C6-C7-N8-H16 2° | 0.06 |
| 3 | C1-C2-C3-C4 1°; C5-C6-C7-N8 -8°; C6-C7-N8-H16 -171° | 1.00 |
| 4 | C1-C2-C3-C4 0°; C5-C6-C7-N8 180°; C6-C7-N8-H16 178° | 1.16 |